Enthalpies of isomers of C4H9NO2 (computed, isolated molecules, 298.15 K, ±0.17 kcal/mol):

isomer: ΔH relative to the lowest isomer listed (kcal/mol)
- O[C@@H]1CN[C@H](O)C1: 0.0
- O[C@@H]1CN[C@@H](O)C1: 0.7